Conformers (calculated, isolated molecules, atoms numbered as in the SMILES, hydrogens last, ±0.4 kJ/mol)

COC(=O)c1cccc(C(C)(C)C)c1NC(C)=O:

conformer,shape,relative energy (kJ/mol)
1,C1-O2-C3-O4 1°; O2-C3-C5-C6 19°; C8-C9-C10-C11 50°; C9-C14-N15-C16 -70°; C14-N15-C16-C17 -169°; hydrogen bond N15-H···O4 1.94 Å,0.00
2,C1-O2-C3-O4 -1°; O2-C3-C5-C6 -18°; C8-C9-C10-C11 -168°; C9-C14-N15-C16 70°; C14-N15-C16-C17 163°; hydrogen bond N15-H···O4 1.93 Å,1.11
3,C1-O2-C3-O4 -5°; O2-C3-C5-C6 137°; C8-C9-C10-C11 117°; C9-C14-N15-C16 117°; C14-N15-C16-C17 -21°,7.00
4,C1-O2-C3-O4 8°; O2-C3-C5-C6 -142°; C8-C9-C10-C11 -3°; C9-C14-N15-C16 -130°; C14-N15-C16-C17 178°,8.86

COC(=O)c1cccc(C(C)=O)c1S:

conformer,shape,relative energy (kJ/mol)
1,C1-O2-C3-O4 -4°; O2-C3-C5-C6 143°; C8-C9-C10-C11 -23°; C9-C13-S14-H24 17°,0.00
2,C1-O2-C3-O4 1°; O2-C3-C5-C6 16°; C8-C9-C10-C11 -137°; C9-C13-S14-H24 170°,0.44
3,C1-O2-C3-O4 0°; O2-C3-C5-C6 9°; C8-C9-C10-C11 135°; C9-C13-S14-H24 176°,0.59
4,C1-O2-C3-O4 2°; O2-C3-C5-C6 -144°; C8-C9-C10-C11 130°; C9-C13-S14-H24 159°,13.56